## Tautomeric equilibria, calculated (isolated molecules, 298.15 K, ±1 to 3 kJ/mol)

tautomer A,tautomer B,ΔH (A to B) (kJ/mol),ΔG (A to B) (kJ/mol)
O=C(O)c1cccc(C(=O)CCO)c1,O=C(O)c1cccc(C(O)=CCO)c1,41.8,42.4
N#CCC=N,N#CC=CN,-26.9,-27.0
O=C(CCCl)N=CS,OC(=CCCl)NC=S,27.4,29.1
O=C(CCCl)N=CS,OC(CCCl)=NC=S,5.0,7.7
O=C(CCCl)N=CS,O=C(CCCl)NC=S,-44.7,-43.8
O=C(CCCl)N=CS,OC(=CCCl)N=CS,52.3,52.4
COC(=O)CCC(CC=O)C(=O)O,COC(O)=CCC(C=CO)C(=O)O,137.7,138.5
COC(=O)CCC(CC=O)C(=O)O,COC(=O)CCC(C=CO)=C(O)O,118.6,121.5
COC(=O)CCC(CC=O)C(=O)O,COC(=O)CCC(CC=O)=C(O)O,77.6,78.7
COC(=O)CCC(CC=O)C(=O)O,COC(O)=CCC(C=CO)=C(O)O,222.6,224.1
CC(=O)CNC(=O)NCF,C=C(O)CNC(=O)NCF,44.2,50.7
CC(=O)CNC(=O)NCF,CC(O)=CNC(=O)NCF,33.5,40.2
CC(=O)CNC(=O)NCF,CC(=O)CN=C(O)NCF,62.7,68.9
CC(=O)CNC(=O)NCF,C=C(O)CN=C(O)NCF,116.3,123.6
C#CCC(=O)CCC(=O)CCO,C#CCC(=O)CCC(O)=CCO,53.1,53.6
C#CCC(=O)CCC(=O)CCO,C#CCC(O)=CCC(=O)CCO,45.5,47.8
C#CCC(=O)CCC(=O)CCO,C#CCC(=O)CC=C(O)CCO,48.1,49.3
C#CCC(=O)CCC(=O)CCO,C#CCC(O)=CC=C(O)CCO,78.6,78.3